Geometry and vibrations (calculated, gas phase, Å, at the energy minimum)

COc1ncccc1/C=N/O, C7H8N2O2

Frequencies (harmonic, cm-1): 54, 108, 116, 128, 187, 231, 249, 344, 366, 388, 412, 497, 527, 567, 617, 664, 789, 812, 827, 898, 964, 976, 995, 999, 1061, 1088, 1124, 1186, 1203, 1213, 1285, 1290, 1309, 1340, 1433, 1458, 1494, 1497, 1506, 1512, 1625, 1639, 1676, 3059, 3139, 3165, 3171, 3182, 3205, 3220, 3842
Zero-point energy: 92.4 kcal/mol
Entropy at 298.15 K (vibrations below 60 cm^-1 counted as 60): 416.8 J/(mol K)
Rotational constants (GHz): 1.652, 0.821, 0.550

19
C7H8N2O2
C -1.3175 -2.6268 -0.6136
O -0.2519 -1.6855 -0.4995
C -0.5839 -0.4611 -0.0482
N -1.8442 -0.2071 0.2485
C -2.1411 1.0223 0.6935
C -1.1993 2.0219 0.8555
C 0.1247 1.7358 0.5395
C 0.4644 0.4737 0.0744
C 1.8313 0.0984 -0.2837
N 2.7735 0.9546 -0.1722
O 3.9903 0.3939 -0.5688
H -1.7729 -2.8110 0.3565
H -0.8572 -3.5303 -0.9980
H -2.0810 -2.2638 -1.2970
H -3.1829 1.1978 0.9263
H -1.4909 2.9952 1.2193
H 0.9014 2.4790 0.6484
H 2.0311 -0.9047 -0.6433
H 4.6062 1.1179 -0.4377

COc1ncccc1/C=N\O, C7H8N2O2

Frequencies (harmonic, cm-1): 16, 109, 123, 185, 201, 250, 263, 305, 405, 455, 483, 496, 543, 611, 615, 725, 793, 812, 843, 867, 931, 944, 976, 998, 1060, 1093, 1126, 1186, 1190, 1212, 1293, 1310, 1328, 1364, 1398, 1448, 1489, 1494, 1506, 1511, 1626, 1633, 1687, 3060, 3141, 3170, 3181, 3214, 3215, 3268, 3841
Zero-point energy: 92.9 kcal/mol
Entropy at 298.15 K (vibrations below 60 cm^-1 counted as 60): 408.7 J/(mol K)
Rotational constants (GHz): 1.715, 0.900, 0.593

19
C7H8N2O2
C -1.6063 1.2269 -2.3152
O -0.4823 0.5634 -1.7397
C -0.5224 0.3634 -0.4094
N -1.5729 0.7910 0.2600
C -1.5921 0.5819 1.5856
C -0.5747 -0.0536 2.2657
C 0.5302 -0.5049 1.5453
C 0.5877 -0.3052 0.1695
C 1.6751 -0.7049 -0.7245
N 2.7473 -1.3790 -0.5206
O 2.8955 -1.8070 0.8032
H -1.3846 1.2891 -3.3750
H -2.5164 0.6570 -2.1460
H -1.7280 2.2194 -1.8890
H -2.4683 0.9468 2.1046
H -0.6357 -0.1965 3.3337
H 1.3408 -1.0048 2.0450
H 1.5828 -0.3943 -1.7549
H 3.7244 -2.2886 0.7618